**Heats of reaction (computed, gas phase, 298.15 K, ±0.6 kcal/mol)**

reaction: type | reaction enthalpy (kcal/mol) | Gibbs energy of reaction (kcal/mol)
CCOC(C)=N + chlorine, ClCl -> CCOC(=N)CCl + hydrogen chloride, Cl: chlorination of a saturated carbon | -26.1 | -25.5
CCOC(C)=N + chlorine, ClCl -> CC(=N)OC(C)Cl + hydrogen chloride, Cl: chlorination of a saturated carbon | -30.1 | -29.5
CCOC(C)=N + hydrogen, [H][H] -> CCOC(C)N: hydrogenation of the C=N bond | -12.8 | -4.1
CCOC(C)=N + methane, C -> ethane, CC + COC(C)=N: exchange of groups with methane | 5.5 | 4.8
CN(C)COC(=N)CN(C)C + methane, C -> CC(=N)OCN(C)C + trimethylamine, CN(C)C: exchange of groups with methane | 4.1 | 2.0
CN(C)COC(=N)CN(C)C + chlorine, ClCl -> CN(C)CC(=N)OC(Cl)N(C)C + hydrogen chloride, Cl: chlorination of a saturated carbon | -32.9 | -32.1
CN(C)COC(=N)CN(C)C + hydrogen, [H][H] -> CN(C)COC(N)CN(C)C: hydrogenation of the C=N bond | -11.4 | -2.5
CN(C)COC(=N)CN(C)C + methane, C -> CCN(C)C + CN(C)COC=N: exchange of groups with methane | 9.2 | 6.7
CN(C)COC(=N)CN(C)C + chlorine, ClCl -> CN(C)COC(=N)C(Cl)N(C)C + hydrogen chloride, Cl: chlorination of a saturated carbon | -30.8 | -30.0
CN(C)COC(=N)CS + methane, C -> CCS + CN(C)COC=N: exchange of groups with methane | 7.8 | 5.7
CN(C)COC(=N)CS + methane, C -> CC(=N)OCN(C)C + methanethiol, CS: exchange of groups with methane | 2.8 | 0.4
CN(C)COC(=N)CS + chlorine, ClCl -> CN(CCl)COC(=N)CS + hydrogen chloride, Cl: chlorination of a saturated carbon | -29.7 | -29.0
CN(C)COC(=N)CS + chlorine, ClCl -> CN(C)COC(=N)C(S)Cl + hydrogen chloride, Cl: chlorination of a saturated carbon | -24.6 | -23.8
CN(C)COC(=N)CS + hydrogen, [H][H] -> CN(C)COC(N)CS: hydrogenation of the C=N bond | -13.6 | -4.9